## Conformers (calculated, isolated molecules, atoms numbered as in the SMILES, hydrogens last, ±0.4 kJ/mol)

### COC(=O)C[C@H](Br)[S@](C)=O

| conformer | shape | energy above the lowest (kJ/mol) |
| --- | --- | --- |
| 1 | C1-O2-C3-O4 -1°; O2-C3-C5-C6 -43°; C3-C5-C6-Br7 -67°; C5-C6-S8-C9 58° | 0.00 |
| 2 | C1-O2-C3-O4 10°; O2-C3-C5-C6 62°; C3-C5-C6-Br7 175°; C5-C6-S8-C9 48° | 0.62 |
| 3 | C1-O2-C3-O4 0°; O2-C3-C5-C6 -165°; C3-C5-C6-Br7 -164°; C5-C6-S8-C9 -177° | 1.14 |
| 4 | C1-O2-C3-O4 0°; O2-C3-C5-C6 150°; C3-C5-C6-Br7 -71°; C5-C6-S8-C9 178° | 1.23 |
| 5 | C1-O2-C3-O4 -8°; O2-C3-C5-C6 -118°; C3-C5-C6-Br7 -174°; C5-C6-S8-C9 53° | 2.90 |

### COC(=O)C[C@H](Br)[S@@](C)=O

| conformer | shape | energy above the lowest (kJ/mol) |
| --- | --- | --- |
| 1 | C1-O2-C3-O4 -1°; O2-C3-C5-C6 157°; C3-C5-C6-Br7 -74°; C5-C6-S8-C9 -165° | 0.00 |
| 2 | C1-O2-C3-O4 -2°; O2-C3-C5-C6 -45°; C3-C5-C6-Br7 -64°; C5-C6-S8-C9 -168° | 3.50 |
| 3 | C1-O2-C3-O4 -5°; O2-C3-C5-C6 -143°; C3-C5-C6-Br7 -162°; C5-C6-S8-C9 -158° | 3.64 |
| 4 | C1-O2-C3-O4 8°; O2-C3-C5-C6 41°; C3-C5-C6-Br7 -172°; C5-C6-S8-C9 -165° | 7.14 |
| 5 | C1-O2-C3-O4 2°; O2-C3-C5-C6 -163°; C3-C5-C6-Br7 61°; C5-C6-S8-C9 -157° | 7.43 |

### COC(=O)C[C@H](Br)c1ccccc1

| conformer | shape | energy above the lowest (kJ/mol) |
| --- | --- | --- |
| 1 | C1-O2-C3-O4 0°; O2-C3-C5-C6 -148°; C3-C5-C6-Br7 -172°; C5-C6-C8-C9 62° | 0.00 |
| 2 | C1-O2-C3-O4 0°; O2-C3-C5-C6 143°; C3-C5-C6-Br7 -67°; C5-C6-C8-C9 -127° | 0.79 |
| 3 | C1-O2-C3-O4 -3°; O2-C3-C5-C6 -45°; C3-C5-C6-Br7 -59°; C5-C6-C8-C9 -122° | 2.88 |
| 4 | C1-O2-C3-O4 3°; O2-C3-C5-C6 104°; C3-C5-C6-Br7 76°; C5-C6-C8-C9 -98° | 13.79 |